# Bonds broken and formed (computed, isolated molecules, 298.15 K, bond dissociation enthalpies in kcal/mol, ±0.6 kcal/mol)

O=C(O)Cc1c[nH]c2ccccc12 + hydrogen, [H][H] → O=CCc1c[nH]c2ccccc12 + water, O; broken C-O in O=C(O)Cc1c[nH]c2ccccc12 108.9, H-H in hydrogen, [H][H] 104.1; formed C-H in O=CCc1c[nH]c2ccccc12 89.9, O-H in water, O 118.6; ΔH 213.0 - 208.5 = 4.5 kcal/mol